## Deprotonation enthalpies (computed, gas phase, 298.15 K, ±0.5 kcal/mol)

### CC(=O)C1COC1=O

ion formed: atom, deprotonation enthalpy (kcal/mol)
CC(=O)[C-]1COC1=O: C, 337.7
[CH2-]C(=O)C1COC1=O: C, 354.5

### c1cnc2c(n1)CCN2

c1cnc2c(n1)CC[N-]2: N, 355.9

### N#Cc1cnn[nH]1

N#Cc1cnn[n-]1: N, 320.9

### CC(=O)NCC(C)C

CC(=O)[N-]CC(C)C: N, 359.7
[CH2-]C(=O)NCC(C)C: C, 377.5

### OCNCO

[O-]CNCO: O, 358.9
OC[N-]CO: N, 373.1

### SC1OCCCS1

[S-]C1OCCCS1: S, 342.2

### O=C(C=C(O)Br)CS

O=C(C=C([O-])Br)CS: O, 311.3
O=C(C=C(O)Br)C[S-]: S, 336.1

### CSCC(=O)OCN

CS[CH-]C(=O)OCN: C, 358.7

### C#CC=C[N+](=O)[O-]

[C-]#CC=C[N+](=O)[O-]: C, 353.8

### COCC=CC=CCO

COCC=CC=CC[O-]: O, 368.7